# Proton affinities (calculated, isolated molecules, 298.15 K, ±0.5 kcal/mol)

## CC(=O)C(C)CC1CC1

ion formed: atom, proton affinity (kcal/mol)
CC(=[OH+])C(C)CC1CC1: O, 204.1

## CC(=O)C(C)CCN

CC(=O)C(C)CC[NH3+]: N, 231.0

## CC(=O)C(C)CF

CC(=[OH+])C(C)CF: O, 199.8